## Vibrations (calculated, gas phase, harmonic)

### C[Si](C)(c1cccc(C(F)(F)F)c1Cl)C(O)O, C10H12ClF3O2Si

Frequencies (harmonic, cm-1): 33, 42, 65, 70, 91, 107, 115, 138, 143, 163, 177, 182, 188, 209, 241, 255, 304, 321, 338, 351, 364, 383, 417, 468, 484, 509, 515, 572, 596, 622, 629, 696, 704, 711, 749, 750, 774, 802, 810, 821, 852, 866, 956, 1006, 1038, 1044, 1061, 1100, 1154, 1169, 1178, 1192, 1202, 1253, 1262, 1287, 1292, 1294, 1350, 1407, 1430, 1438, 1460, 1464, 1469, 1475, 1497, 1619, 1628, 3021, 3031, 3038, 3110, 3119, 3132, 3141, 3195, 3209, 3227, 3802, 3812
Zero-point energy: 545 kJ/mol
Entropy at 298.15 K (vibrations below 60 cm^-1 counted as 60): 588.5 J/(mol K)
Rotational constants (GHz): 0.779, 0.222, 0.191

### C[Si](C)(c1ccsc1)[C@@H](S)COc1cccc(B(O)O)c1, C14H19BO3S2Si

Frequencies (harmonic, cm-1): 16, 33, 37, 56, 62, 69, 80, 99, 116, 138, 145, 154, 159, 179, 184, 186, 198, 216, 242, 261, 274, 291, 304, 337, 387, 408, 425, 442, 467, 509, 515, 534, 544, 575, 589, 605, 616, 640, 685, 694, 699, 706, 715, 718, 755, 784, 788, 800, 804, 823, 841, 859, 867, 876, 893, 906, 910, 913, 920, 990, 994, 1012, 1018, 1044, 1067, 1094, 1103, 1110, 1132, 1139, 1189, 1190, 1233, 1235, 1266, 1288, 1294, 1309, 1319, 1349, 1374, 1384, 1402, 1410, 1412, 1456, 1458, 1466, 1472, 1473, 1518, 1522, 1525, 1623, 1659, 2685, 3026, 3030, 3044, 3046, 3106, 3106, 3110, 3116, 3126, 3169, 3182, 3201, 3203, 3210, 3223, 3238, 3848, 3857
Zero-point energy: 808 kJ/mol
Entropy at 298.15 K (vibrations below 60 cm^-1 counted as 60): 672.1 J/(mol K)
Rotational constants (GHz): 0.404, 0.179, 0.146

### C[Si](C)(c1cnccn1)[C@@H](CN)S(C)(=O)=O, C9H17N3O2SSi

Frequencies (harmonic, cm-1): 28, 41, 56, 58, 119, 124, 134, 157, 161, 168, 183, 197, 201, 210, 216, 249, 267, 285, 314, 343, 370, 392, 408, 460, 486, 509, 565, 623, 665, 692, 712, 729, 766, 770, 781, 789, 822, 841, 860, 870, 890, 941, 966, 969, 975, 993, 1018, 1032, 1066, 1115, 1135, 1164, 1165, 1177, 1178, 1200, 1276, 1284, 1290, 1304, 1340, 1352, 1354, 1416, 1422, 1459, 1462, 1463, 1465, 1468, 1477, 1489, 1516, 1561, 1609, 1655, 2978, 3032, 3034, 3049, 3062, 3086, 3114, 3117, 3133, 3142, 3167, 3171, 3175, 3180, 3189, 3500, 3592
Zero-point energy: 694 kJ/mol
Entropy at 298.15 K (vibrations below 60 cm^-1 counted as 60): 579.0 J/(mol K)
Rotational constants (GHz): 0.867, 0.278, 0.264

### C[Si](C)(c1cnncn1)[C@@H]([N+](=O)[O-])S(N)(=O)=O, C6H11N5O4SSi

Frequencies (harmonic, cm-1): 30, 42, 62, 72, 114, 124, 126, 142, 153, 164, 173, 189, 199, 207, 218, 275, 306, 326, 346, 352, 407, 419, 469, 489, 514, 598, 622, 666, 686, 698, 708, 728, 754, 772, 779, 805, 820, 847, 864, 885, 924, 940, 945, 987, 1009, 1055, 1113, 1126, 1143, 1198, 1203, 1252, 1265, 1299, 1304, 1331, 1386, 1430, 1451, 1458, 1466, 1469, 1479, 1516, 1582, 1601, 1605, 3033, 3037, 3103, 3120, 3121, 3122, 3131, 3196, 3208, 3414, 3612
Zero-point energy: 519 kJ/mol
Entropy at 298.15 K (vibrations below 60 cm^-1 counted as 60): 572.4 J/(mol K)
Rotational constants (GHz): 0.636, 0.330, 0.266

### C[Si](C)(c1ncncn1)[C@@H](CN)C(=O)N[C@@H]1CCC[C@H](Cl)OS1, C13H22ClN5O2SSi

Frequencies (harmonic, cm-1): 17, 18, 27, 44, 60, 71, 78, 84, 104, 115, 118, 132, 137, 152, 176, 179, 187, 195, 215, 222, 241, 264, 270, 290, 307, 311, 330, 332, 361, 362, 392, 430, 438, 480, 503, 553, 608, 628, 648, 671, 701, 708, 718, 734, 739, 744, 752, 760, 779, 803, 820, 834, 846, 848, 871, 883, 911, 932, 970, 977, 1004, 1006, 1009, 1031, 1040, 1067, 1097, 1115, 1121, 1129, 1144, 1156, 1179, 1187, 1204, 1238, 1240, 1251, 1256, 1280, 1287, 1293, 1300, 1310, 1320, 1344, 1358, 1386, 1391, 1403, 1414, 1425, 1427, 1442, 1455, 1460, 1467, 1471, 1476, 1492, 1499, 1504, 1556, 1577, 1601, 1658, 1726, 3001, 3031, 3034, 3045, 3047, 3048, 3066, 3079, 3085, 3091, 3094, 3104, 3114, 3117, 3120, 3121, 3129, 3185, 3188, 3465, 3498, 3582
Zero-point energy: 946 kJ/mol
Entropy at 298.15 K (vibrations below 60 cm^-1 counted as 60): 710.8 J/(mol K)
Rotational constants (GHz): 0.314, 0.171, 0.129

### C[Si](C)(c1ncncn1)[C@@H](CN)C(=O)N[C@H]1CCC[C@@H](Cl)OS1, C13H22ClN5O2SSi

Frequencies (harmonic, cm-1): 19, 27, 39, 47, 53, 67, 81, 102, 108, 125, 149, 151, 159, 160, 169, 176, 187, 196, 212, 241, 246, 257, 278, 301, 314, 322, 330, 359, 373, 386, 398, 418, 450, 478, 502, 532, 574, 636, 667, 690, 698, 700, 708, 730, 744, 746, 757, 761, 801, 809, 816, 821, 846, 868, 890, 911, 917, 934, 971, 975, 992, 1007, 1038, 1042, 1042, 1082, 1112, 1112, 1125, 1136, 1151, 1155, 1177, 1193, 1215, 1237, 1248, 1254, 1255, 1278, 1288, 1290, 1296, 1297, 1313, 1333, 1356, 1365, 1386, 1398, 1405, 1424, 1431, 1442, 1452, 1457, 1466, 1470, 1480, 1490, 1493, 1527, 1556, 1588, 1599, 1674, 1722, 3002, 3021, 3029, 3034, 3035, 3038, 3051, 3060, 3070, 3089, 3102, 3103, 3112, 3118, 3119, 3121, 3137, 3185, 3190, 3362, 3451, 3582
Zero-point energy: 946 kJ/mol
Entropy at 298.15 K (vibrations below 60 cm^-1 counted as 60): 702.2 J/(mol K)
Rotational constants (GHz): 0.340, 0.150, 0.125